Computed geometry and vibrations (gas phase, Å, at the energy minimum)

**C[Si](C)(C)[C@@H](CC=O)C[C@H]1CO1, C9H18O2Si**

Frequencies (harmonic, cm-1): 22, 37, 56, 101, 120, 127, 138, 153, 168, 176, 188, 202, 207, 223, 227, 281, 304, 352, 420, 549, 578, 651, 676, 697, 700, 718, 745, 768, 778, 796, 855, 857, 863, 880, 884, 932, 959, 980, 1062, 1067, 1111, 1140, 1163, 1176, 1201, 1226, 1282, 1288, 1291, 1292, 1299, 1323, 1352, 1391, 1416, 1450, 1456, 1459, 1460, 1461, 1472, 1472, 1477, 1490, 1533, 1778, 2922, 3003, 3010, 3025, 3026, 3028, 3037, 3076, 3087, 3105, 3107, 3107, 3108, 3111, 3112, 3114, 3128, 3208
Zero-point energy: 666 kJ/mol
Entropy at 298.15 K (vibrations below 60 cm^-1 counted as 60): 531.2 J/(mol K)
Rotational constants (GHz): 0.957, 0.604, 0.463

30
C[Si](C)(C)[C@@H](CC=O)C[C@H]1CO1 C9H18O2Si
C 1.20 2.40 -0.44
Si 1.38 0.55 -0.26
C 2.73 -0.06 -1.41
C 1.87 0.12 1.49
C -0.22 -0.30 -0.78
C -0.23 -1.77 -0.35
C -1.29 -2.62 -1.01
O -1.97 -2.26 -1.95
C -1.52 0.42 -0.37
C -1.75 0.48 1.11
C -3.10 0.41 1.67
O -2.23 -0.73 1.72
H 0.87 2.67 -1.45
H 0.47 2.80 0.26
H 2.15 2.90 -0.26
H 2.84 -1.15 -1.36
H 3.70 0.38 -1.14
H 2.52 0.20 -2.44
H 1.15 0.48 2.23
H 2.83 0.58 1.73
H 1.97 -0.95 1.63
H -0.20 -0.29 -1.88
H -0.36 -1.88 0.73
H 0.72 -2.26 -0.59
H -1.41 -3.63 -0.60
H -2.37 -0.07 -0.84
H -1.49 1.45 -0.75
H -1.00 0.98 1.70
H -3.94 0.30 0.99
H -3.31 0.86 2.63

**C[Si](C)(C)[C@@H](CC=O)CCCO, C9H20O2Si**

Frequencies (harmonic, cm-1): 29, 57, 66, 113, 121, 138, 144, 151, 156, 161, 172, 187, 200, 213, 229, 259, 287, 310, 342, 410, 494, 566, 600, 654, 676, 682, 696, 700, 741, 763, 810, 825, 837, 859, 861, 888, 916, 929, 959, 1032, 1043, 1114, 1121, 1137, 1192, 1195, 1232, 1283, 1287, 1290, 1296, 1306, 1329, 1381, 1385, 1395, 1401, 1421, 1439, 1457, 1459, 1460, 1462, 1471, 1473, 1478, 1488, 1490, 1521, 1774, 2931, 2993, 2999, 3006, 3025, 3027, 3028, 3029, 3031, 3051, 3061, 3064, 3083, 3105, 3108, 3109, 3110, 3111, 3115, 3750
Zero-point energy: 728 kJ/mol
Entropy at 298.15 K (vibrations below 60 cm^-1 counted as 60): 541.7 J/(mol K)
Rotational constants (GHz): 1.034, 0.524, 0.449

32
C[Si](C)(C)[C@@H](CC=O)CCCO C9H20O2Si
C 1.13 0.28 -2.72
Si -0.43 0.23 -1.68
C -1.61 -1.03 -2.40
C -1.25 1.91 -1.69
C -0.01 -0.26 0.09
C 0.67 -1.63 0.13
C 0.36 -2.52 1.30
O -0.41 -2.27 2.20
C 0.84 0.82 0.78
C 1.10 0.65 2.28
C -0.07 1.07 3.16
O -1.29 0.42 2.88
H 1.84 1.02 -2.34
H 1.63 -0.69 -2.74
H 0.90 0.56 -3.75
H -1.17 -2.02 -2.47
H -1.92 -0.74 -3.40
H -2.51 -1.10 -1.79
H -2.10 1.93 -1.01
H -1.61 2.16 -2.69
H -0.56 2.70 -1.38
H -0.96 -0.33 0.61
H 1.76 -1.54 0.08
H 0.41 -2.25 -0.74
H 0.88 -3.49 1.29
H 1.81 0.87 0.26
H 0.37 1.80 0.63
H 1.95 1.27 2.56
H 1.38 -0.38 2.51
H -0.26 2.14 3.01
H 0.21 0.94 4.21
H -1.10 -0.53 2.80